# Calculated bond dissociation enthalpies (gas phase, 298.15 K, machine-learned potential, ±3 kJ/mol)

## O=C(NC1CCCC(OC(F)(F)F)CC1)c1cc(B(O)O)cnn1

bond,radicals formed,bond dissociation enthalpy (kJ/mol)
C-H,O=C(N[C]1CCCC(OC(F)(F)F)CC1)c1cc(B(O)O)cnn1 + [H],377
C-H,O=C(NC1C[CH]CC(OC(F)(F)F)CC1)c1cc(B(O)O)cnn1 + [H],403
C-H,O=C(NC1[CH]CCC(OC(F)(F)F)CC1)c1cc(B(O)O)cnn1 + [H],406
C-H,O=C(NC1CCC[C](OC(F)(F)F)CC1)c1cc(B(O)O)cnn1 + [H],412
C-H,O=C(NC1C[CH]C(OC(F)(F)F)CCC1)c1cc(B(O)O)cnn1 + [H],413
C-H,O=C(NC1CC[CH]C(OC(F)(F)F)CC1)c1cc(B(O)O)cnn1 + [H],414
C-H,O=C(NC1[CH]CC(OC(F)(F)F)CCC1)c1cc(B(O)O)cnn1 + [H],415
C-N,[NH]C(=O)c1cc(B(O)O)cnn1 + FC(F)(F)OC1CC[CH]CCC1,417
C-O,O=C(NC1CC[CH]CCC1)c1cc(B(O)O)cnn1 + [O]C(F)(F)F,419
C-C,O=[C]NC1CCCC(OC(F)(F)F)CC1 + OB(O)c1c[c]nnc1,429
C-N,O=[C]c1cc(B(O)O)cnn1 + [NH]C1CCCC(OC(F)(F)F)CC1,442
C-O,[O]C1CCCC(NC(=O)c2cc(B(O)O)cnn2)CC1 + F[C](F)F,444
C-H,O=C(NC1CCCC(OC(F)(F)F)CC1)c1cc(B(O)O)[c]nn1 + [H],461
C-H,O=C(NC1CCCC(OC(F)(F)F)CC1)c1[c]c(B(O)O)cnn1 + [H],468
N-H,O=C([N]C1CCCC(OC(F)(F)F)CC1)c1cc(B(O)O)cnn1 + [H],472
O-H,[O]B(O)c1cnnc(C(=O)NC2CCCC(OC(F)(F)F)CC2)c1 + [H],485
C-B,O=C(NC1CCCC(OC(F)(F)F)CC1)c1c[c]cnn1 + O[B]O,487
C-F,O=C(NC1CCCC(O[C](F)F)CC1)c1cc(B(O)O)cnn1 + [F],535
B-O,O=C(NC1CCCC(OC(F)(F)F)CC1)c1cc([B]O)cnn1 + [OH],624

## O=C(NC1CCCC1)c1ccccc1

bond,radicals formed,bond dissociation enthalpy (kJ/mol)
C-H,O=C(N[C]1CCCC1)c1ccccc1 + [H],382
C-N,[NH]C(=O)c1ccccc1 + [CH]1CCCC1,386
C-H,O=C(NC1C[CH]CC1)c1ccccc1 + [H],402
C-N,O=[C]c1ccccc1 + [NH]C1CCCC1,405
C-H,O=C(NC1[CH]CCC1)c1ccccc1 + [H],405
C-C,O=[C]NC1CCCC1 + [c]1ccccc1,422
N-H,O=C([N]C1CCCC1)c1ccccc1 + [H],439
C-H,O=C(NC1CCCC1)c1[c]cccc1 + [H],463
C-H,O=C(NC1CCCC1)c1c[c]ccc1 + [H],472
C-H,O=C(NC1CCCC1)c1cc[c]cc1 + [H],472